**Bonds broken and formed (computed, gas phase, 298.15 K, bond dissociation enthalpies in kJ/mol, ±2 kJ/mol)**

C#Cc1cc2cccc([N+](=O)[O-])c2[nH]1 + hydrogen chloride, Cl -> C#Cc1cc2c(Cl)ccc([N+](=O)[O-])c2[nH]1 + hydrogen, [H][H]
Broken: C-H in C#Cc1cc2cccc([N+](=O)[O-])c2[nH]1 475.7, Cl-H in hydrogen chloride, Cl 431.1
Formed: C-Cl in C#Cc1cc2c(Cl)ccc([N+](=O)[O-])c2[nH]1 409.3, H-H in hydrogen, [H][H] 435.4
ΔH = 906.8 - 844.7 = 62.1 kJ/mol

CC(=O)NC(C)CC1CC1 + hydrogen bromide, Br -> CC(=O)NC(C)Br + methylcyclopropane, CC1CC1
Broken: C-C in CC(=O)NC(C)CC1CC1 338.5, Br-H in hydrogen bromide, Br 364.7
Formed: C-Br in CC(=O)NC(C)Br 274.8, C-H in methylcyclopropane, CC1CC1 412.2
ΔH = 703.2 - 687.0 = 16.2 kJ/mol